Isomers of C9H17NO5Si, computed (gas phase, 298.15 K, machine-learned potential, ±0.011 eV)

isomer	ΔH relative to the lowest isomer listed (eV)
COC(=O)[C@@]1([N+](=O)[O-])C[C@]1(OC)[Si](C)(C)C	0.000
COC(=O)[C@@]1([N+](=O)[O-])C[C@@]1(OC)[Si](C)(C)C	0.002